**Enthalpies of isomers, computed (gas phase, 298.15 K)**

C8H11N5O3 (±0.3 kcal/mol):

isomer: ΔH relative to the lowest isomer listed (kcal/mol)
- O=C(c1nnn[nH]1)[C@H]1CCCC[C@H]1[N+](=O)[O-]: 0.8
- O=C(c1nnn[nH]1)[C@H]1CCCC[C@@H]1[N+](=O)[O-]: 0.0

C9H12NO3P (±0.6 kcal/mol):

- CP(C)(=O)Cc1ccc([N+](=O)[O-])cc1: 60.4
- CC(=O)Oc1cccnc1P(C)(C)=O: 0.0

C13H20ClN3OSi (±0.3 kcal/mol):

- C[Si](C)(C)[C@H]1C[C@H](C#N)[C@]2(C#N)[C@@H](Cl)[C@H](O)C[C@@H]2N1: 1.9
- C[Si](C)(C)[C@H]1C[C@H](C#N)[C@]2(C#N)[C@@H](C[C@@H](O)[C@@H]2Cl)N1: 4.9
- C[Si](C)(C)[C@H]1C[C@H](C#N)[C@@]2(C#N)[C@@H](C[C@H](O)[C@@H]2Cl)N1: 0.0
- C[Si](C)(C)[C@H]1C[C@H](C#N)[C@]2(C#N)[C@@H](C[C@@H](O)[C@H]2Cl)N1: 1.1

C16H23OP (±0.3 kcal/mol):

- C=C[C@@H](C[C@@H](C=C)P(C)C)c1ccc(OC)cc1: 0.0
- C=C[C@H](C[C@@H](C=C)P(C)C)c1ccc(OC)cc1: 1.0